# Deprotonation enthalpies (computed, gas phase, 298.15 K, from a machine-learned potential, ±2 kJ/mol)

## CSC1CCN(S(C)(=O)=O)C1

ion formed: atom | deprotonation enthalpy (kJ/mol)
- [CH2-]S(=O)(=O)N1CCC(SC)C1: C | 1525

## CSN1CCC(C(N)=O)C1

- CSN1CCC(C([NH-])=O)C1: N | 1480
- CSN1CC[C-](C(N)=O)C1: C | 1549